**Calculated geometry and vibrations of C[C@H](O)[C@@H](O)CC#N, C5H9NO2 (gas phase, Å, at the energy minimum)**

Vibrational wavenumbers, cm⁻¹: 73, 99, 119, 239, 243, 279, 330, 346, 376, 397, 422, 496, 570, 680, 840, 886, 952, 954, 1020, 1059, 1102, 1124, 1180, 1217, 1240, 1294, 1332, 1358, 1395, 1416, 1431, 1441, 1473, 1501, 1507, 2294, 3025, 3046, 3064, 3074, 3125, 3131, 3143, 3803, 3817
Zero-point energy: 370.3 kJ/mol
Entropy at 298.15 K (vibrations below 60 cm^-1 counted as 60): 386.6 J/(mol K)
Rotational constants (GHz): 4.653, 1.121, 1.052

17
C[C@H](O)[C@@H](O)CC#N
C -1.449 -0.752 -0.493
H 1.018 2.122 1.210
H 0.359 0.021 -2.179
H 1.504 -1.376 0.441
H -0.405 0.161 1.786
H -2.243 -0.503 0.211
C 1.442 1.120 1.260
C -1.977 -0.698 -1.853
H -0.649 1.250 -0.452
H 1.887 0.977 2.242
O 0.731 -0.042 -1.295
C 0.373 0.070 1.026
H -1.100 -1.761 -0.279
N -2.317 -0.608 -2.955
H 2.221 1.039 0.503
O 0.888 -1.242 1.168
C -0.281 0.225 -0.342